Isomers (computed, isolated molecules, 298.15 K)

C14H20ClN5O4 (±1 kcal/mol)

isomer: relative enthalpy (kcal/mol)
- C[C@@]1(Cl)C[C@H]2C[C@@H]([C@H](/C=N/O)C(=O)n3cnnn3)CC[C@@]2(CO)O1: 91.1
- CN[C@@H](O)[C@]1(Cl)CNC[C@@]1(C)NC(=O)Nc1cccnc1C(=O)O: 0.0

C8H16ClP (±0.2 kcal/mol)

- CP(C)[C@@H]1CC[C@@H](CCl)C1: 0.0
- CP(C)[C@@H]1CC[C@H](CCl)C1: 0.0

C8H12OSi (±0.5 kcal/mol)

- O[C@@H](C[SiH3])c1ccccc1: 0.0
- [SiH3][C@H]1C=C[C@@H]([C@@H]2CO2)C=C1: 47.8
- C#CCC(=C)CO/C=C/[SiH3]: 73.5
- C#C/C=C\CO[C@@H]([SiH3])C=C: 82.0